One bond to hydrogen stretched or pressed, calculated positions (Å) and forces (eV/Å, ±0.009). Atoms in the order of the SMILES, hydrogens last

| molecule | bond | relaxed length (Å) | length (Å) | force on H, away from its neighbour (eV/Å) | energy above the relaxed shape (eV) |
| --- | --- | --- | --- | --- | --- |
| C=C(CO/C=C\CC)c1ccc(OC)cc1 | C10–H28 | 1.081 | 1.297 | -4.180 | 0.550 |
| C#CCCC(=O)C(=O)CCCl | C1–H12 | 1.062 | 0.977 | 4.345 | 0.170 |
| CN(C)c1ccnc(C(=O)O)n1 | C3–H17 | 1.085 | 1.193 | -2.708 | 0.162 |
| CP(C)c1cccc(OC(F)(F)F)c1 | C1–H16 | 1.089 | 1.415 | -4.527 | 0.997 |
| O=C1N[C@H](C2CC2)[C@@H]1C1CC1 | C4–H13 | 1.094 | 1.006 | 3.604 | 0.144 |
| C[C@H]1C[C@H]1CO | C5–H15 | 1.094 | 1.312 | -3.733 | 0.503 |
| COc1ccc(F)[nH]1 | C5–H13 | 1.075 | 1.396 | -5.048 | 1.092 |

**C=C(CO/C=C\CC)c1ccc(OC)cc1**

34
positions, forces
C 3.397 -0.995 -0.768 0.039 0.005 0.006
C 2.475 -0.200 -0.211 0.031 0.004 0.025
C 2.780 0.466 1.107 -0.004 -0.005 -0.017
O 1.724 0.344 2.049 -0.001 0.012 -0.003
C 1.452 -0.953 2.390 0.013 -0.022 0.015
C 0.217 -1.367 2.664 0.003 0.005 -0.003
C -1.014 -0.526 2.538 0.008 0.013 0.009
C -1.943 -1.047 1.444 -0.014 0.014 -0.017
C 1.168 0.079 -0.838 0.147 -0.213 -0.031
C 0.587 -0.829 -1.735 1.683 -3.214 -0.709
C -0.628 -0.570 -2.338 0.077 -0.192 -0.088
C -1.312 0.615 -2.054 0.022 0.010 0.022
O -2.502 0.778 -2.688 0.030 -0.035 -0.003
C -3.228 1.953 -2.391 -0.006 0.030 0.016
C -0.767 1.523 -1.154 -0.014 0.039 0.024
C 0.459 1.244 -0.552 -0.056 -0.036 -0.057
H 4.326 -1.204 -0.254 -0.010 0.007 -0.004
H 3.262 -1.435 -1.745 0.007 0.015 0.020
H 2.924 1.538 0.977 0.001 0.000 0.005
H 3.704 0.046 1.517 0.000 0.003 -0.001
H 2.316 -1.608 2.450 -0.013 0.008 -0.002
H 0.107 -2.398 2.974 -0.004 -0.003 0.001
H -0.725 0.501 2.320 -0.007 -0.011 0.000
H -1.547 -0.516 3.493 0.004 0.004 -0.007
H -2.846 -0.441 1.377 0.000 -0.002 0.000
H -2.244 -2.076 1.643 0.003 -0.015 0.006
H -1.444 -1.024 0.476 0.001 -0.001 0.006
H 1.186 -1.952 -1.983 -1.955 3.608 0.796
H -1.076 -1.276 -3.022 -0.013 0.006 0.000
H -2.664 2.846 -2.664 -0.002 -0.007 0.002
H -4.135 1.903 -2.984 -0.009 -0.005 -0.004
H -3.488 1.998 -1.332 0.003 0.001 -0.007
H -1.279 2.439 -0.903 0.013 -0.020 -0.007
H 0.855 1.956 0.158 0.019 -0.001 0.008

**C#CCCC(=O)C(=O)CCCl**

20
positions, forces
C 0.510 2.704 4.049 0.630 -3.434 -2.633
C 0.689 1.753 3.332 -0.005 0.028 0.022
C 0.883 0.615 2.438 0.027 -0.015 -0.007
C 0.125 0.800 1.130 -0.031 0.017 -0.037
C 0.313 -0.367 0.202 0.001 0.038 0.028
O 0.995 -1.334 0.455 0.014 -0.025 0.004
C -0.420 -0.296 -1.146 -0.008 -0.010 -0.017
O -1.113 0.662 -1.402 -0.009 0.019 0.006
C -0.218 -1.457 -2.080 0.018 -0.024 0.002
C -0.993 -1.268 -3.364 0.010 0.025 -0.026
Cl -0.716 -2.649 -4.458 -0.001 0.000 0.009
H 0.368 3.471 4.637 -0.626 3.413 2.615
H 0.552 -0.300 2.928 -0.001 -0.003 0.005
H 1.946 0.484 2.233 -0.016 0.004 0.003
H -0.945 0.932 1.303 0.017 -0.003 0.000
H 0.440 1.707 0.609 -0.003 -0.022 0.013
H 0.850 -1.566 -2.274 0.000 0.001 0.000
H -0.513 -2.375 -1.569 0.001 0.008 0.001
H -0.681 -0.372 -3.891 -0.003 -0.017 0.011
H -2.060 -1.210 -3.181 -0.014 -0.001 0.001

**CN(C)c1ccnc(C(=O)O)n1**

21
positions, forces
C 1.249 0.443 2.135 0.035 -0.009 0.028
N -0.033 -0.001 1.614 0.047 0.001 0.143
C -1.167 -0.036 2.513 0.814 0.162 2.274
C -0.229 -0.097 0.283 -0.038 -0.010 -0.057
C -1.499 -0.382 -0.276 0.047 0.010 -0.004
C -1.576 -0.469 -1.644 -0.024 -0.003 0.009
N -0.514 -0.297 -2.449 0.030 0.010 0.003
C 0.628 -0.031 -1.818 -0.033 -0.011 0.039
C 1.829 0.166 -2.725 0.021 -0.004 0.001
O 2.935 0.392 -2.329 -0.008 0.006 -0.006
O 1.521 0.056 -4.022 0.013 -0.002 -0.011
N 0.834 0.084 -0.517 -0.004 0.003 -0.019
H 2.041 0.120 1.471 -0.001 0.010 -0.014
H 1.393 0.004 3.120 -0.009 0.003 -0.028
H 1.289 1.531 2.220 -0.005 0.005 0.002
H -1.715 -0.973 2.415 0.035 -0.001 0.077
H -0.764 0.042 3.633 -0.927 -0.182 -2.538
H -1.856 0.793 2.334 0.040 0.019 0.090
H -2.379 -0.522 0.328 -0.025 -0.002 0.015
H -2.519 -0.681 -2.129 0.003 -0.003 -0.005
H 0.568 -0.136 -4.057 -0.011 -0.001 0.001

**CP(C)c1cccc(OC(F)(F)F)c1**

24
positions, forces
C 0.101 -1.340 -2.527 3.691 -0.027 -0.418
P -0.279 -2.199 -0.946 0.264 -0.025 0.020
C -2.068 -1.796 -0.819 -0.002 0.036 -0.095
C 0.408 -0.994 0.255 -0.018 0.038 0.004
C 1.270 -1.463 1.242 -0.011 -0.028 -0.015
C 1.814 -0.588 2.179 0.018 0.013 0.022
C 1.504 0.761 2.137 0.002 -0.046 -0.010
C 0.644 1.225 1.148 0.014 0.015 0.008
O 0.411 2.597 1.209 -0.023 0.007 -0.014
C -0.403 3.189 0.318 0.004 0.031 0.000
F -0.439 4.476 0.609 0.005 -0.012 0.006
F -1.650 2.716 0.362 0.009 -0.009 -0.001
F 0.026 3.058 -0.939 -0.006 -0.006 0.001
C 0.093 0.371 0.209 0.004 -0.052 0.011
H -0.348 -1.904 -3.345 0.274 -0.005 -0.074
H 1.502 -1.318 -2.722 -4.487 -0.056 0.595
H -0.279 -0.318 -2.555 0.286 0.064 -0.044
H -2.274 -0.738 -0.981 -0.022 0.021 0.011
H -2.434 -2.084 0.165 0.018 -0.005 0.002
H -2.610 -2.376 -1.567 -0.002 0.000 0.008
H 1.513 -2.517 1.275 -0.002 0.015 0.004
H 2.481 -0.958 2.945 -0.006 0.006 -0.010
H 1.911 1.462 2.849 0.003 0.011 0.009
H -0.575 0.742 -0.551 -0.010 0.014 -0.016

**O=C1N[C@H](C2CC2)[C@@H]1C1CC1**

24
positions, forces
O -2.828 1.115 -1.055 0.021 -0.006 -0.001
C -1.754 0.568 -1.049 -0.046 0.013 0.002
N -1.369 -0.717 -1.298 -0.045 0.008 0.009
C 0.068 -0.484 -1.106 -1.693 0.248 2.939
C 0.720 -1.313 -0.049 -0.065 0.022 0.145
C 2.218 -1.427 -0.062 0.010 0.014 -0.039
C 1.372 -2.609 -0.444 -0.008 -0.024 -0.016
C -0.303 0.994 -0.763 -0.022 0.001 0.055
C -0.018 1.490 0.624 -0.007 0.008 0.014
C -0.910 1.110 1.775 -0.020 -0.002 -0.019
C -0.925 2.516 1.242 0.029 0.028 0.019
H -1.888 -1.511 -1.634 -0.018 -0.017 -0.004
H 0.587 -0.564 -1.964 1.833 -0.261 -3.092
H 0.242 -1.283 0.920 0.016 -0.012 -0.007
H 2.748 -0.916 -0.854 -0.004 -0.010 0.012
H 2.732 -1.455 0.885 0.008 0.004 0.016
H 1.315 -3.436 0.247 -0.001 0.008 -0.012
H 1.342 -2.885 -1.489 0.007 -0.002 -0.001
H 0.059 1.699 -1.512 0.007 0.005 -0.012
H 1.035 1.584 0.856 0.003 -0.001 -0.002
H -0.445 0.931 2.732 0.006 -0.001 0.012
H -1.775 0.498 1.562 0.012 0.002 0.007
H -0.472 3.292 1.841 -0.014 -0.018 -0.019
H -1.793 2.809 0.670 -0.009 -0.004 -0.006

**C[C@H]1C[C@H]1CO**

16
positions, forces
C -0.764 -1.435 -0.525 -0.034 -0.022 0.030
C -0.677 0.041 -0.814 -0.005 -0.007 0.010
C -1.167 1.043 0.192 -0.025 0.000 0.005
C 0.305 0.945 -0.107 -0.144 -0.214 0.142
C 1.237 0.406 0.935 -1.237 -2.135 1.757
O 2.384 -0.216 0.370 -0.318 0.128 0.228
H -1.754 -1.815 -0.776 -0.003 0.005 -0.013
H -0.592 -1.651 0.528 -0.006 0.008 -0.048
H -0.038 -2.002 -1.109 0.013 -0.011 -0.019
H -0.857 0.301 -1.848 0.005 0.011 -0.011
H -1.496 0.652 1.146 0.023 0.008 -0.019
H -1.707 1.911 -0.153 0.010 -0.001 -0.008
H 0.727 1.737 -0.711 0.046 -0.012 0.036
H 1.618 1.217 1.553 -0.080 -0.173 0.137
H 0.603 -0.425 1.728 1.782 2.438 -2.197
H 2.075 -0.851 -0.277 -0.025 -0.023 -0.028

**COc1ccc(F)[nH]1**

14
positions, forces
C -1.761 0.333 -1.551 0.004 -0.009 -0.032
O -1.098 1.048 -0.522 0.013 -0.018 0.002
C -0.117 0.338 0.068 0.037 0.014 0.054
C 0.379 -0.924 -0.105 0.046 -0.212 -0.073
C 1.447 -1.088 0.851 2.545 -3.697 0.578
C 1.520 0.080 1.531 0.272 -0.118 0.203
F 2.322 0.472 2.515 -0.030 -0.001 -0.026
N 0.577 0.960 1.074 -0.001 -0.104 -0.069
H -2.228 -0.568 -1.152 -0.002 0.006 0.003
H -1.058 0.057 -2.340 -0.011 0.006 0.014
H -2.518 1.000 -1.948 0.000 -0.006 0.003
H 0.041 -1.655 -0.815 -0.007 0.000 -0.003
H 2.246 -2.216 1.049 -2.866 4.100 -0.680
H 0.433 1.899 1.391 0.002 0.038 0.027